Calculated effects of one substituent (gas phase, 298.15 K, from a machine-learned potential, ±0.5 kcal/mol):

Bond dissociation enthalpy

substituent: molecule; product; bond dissociation enthalpy (kcal/mol)
- nitro: CC(=O)OOC(=O)C[N+](=O)[O-]; CC(=O)O[O] + O=[C]C[N+](=O)[O-]; 83.6
- mercapto: CC(=O)OOC(=O)CS; CC(=O)O[O] + O=[C]CS; 84.3
- acetoxy: CC(=O)OCC(=O)OOC(C)=O; CC(=O)OC[C]=O + CC(=O)O[O]; 84.4
- propynyl: CC#CCC(=O)OOC(C)=O; CC#CC[C]=O + CC(=O)O[O]; 84.6
- amino: CC(=O)OOC(=O)CN; CC(=O)O[O] + NC[C]=O; 84.7
- 4-aminophenyl: CC(=O)OOC(=O)Cc1ccc(N)cc1; CC(=O)O[O] + Nc1ccc(C[C]=O)cc1; 85.3
- formyl: CC(=O)OOC(=O)CC=O; CC(=O)O[O] + O=[C]CC=O; 85.3
- propargyl: C#CCCC(=O)OOC(C)=O; C#CCC[C]=O + CC(=O)O[O]; 85.5
- H: CC(=O)OOC(C)=O; C[C]=O + CC(=O)O[O]; 85.5
- benzyl: CC(=O)OOC(=O)CCc1ccccc1; CC(=O)O[O] + O=[C]CCc1ccccc1; 85.8
- ethyl: CCCC(=O)OOC(C)=O; CCC[C]=O + CC(=O)O[O]; 86.1
- aminomethyl: CC(=O)OOC(=O)CCN; CC(=O)O[O] + NCC[C]=O; 86.2

Deprotonation enthalpy

substituent: molecule; product; deprotonation enthalpy (kcal/mol)
- cyano: N#CCS(=O)(=O)NC[N+](=O)[O-]; N#CCS(=O)(=O)[N-]C[N+](=O)[O-]; 317.9
- nitro: O=[N+]([O-])CNS(=O)(=O)C[N+](=O)[O-]; O=[N+]([O-])C[N-]S(=O)(=O)C[N+](=O)[O-]; 318.0
- trifluoromethyl: O=[N+]([O-])CNS(=O)(=O)CC(F)(F)F; O=[N+]([O-])C[N-]S(=O)(=O)CC(F)(F)F; 321.5
- formyl: O=CCS(=O)(=O)NC[N+](=O)[O-]; O=CCS(=O)(=O)[N-]C[N+](=O)[O-]; 322.5
- fluoro: O=[N+]([O-])CNS(=O)(=O)CF; O=[N+]([O-])C[N-]S(=O)(=O)CF; 324.1
- mercapto: O=[N+]([O-])CNS(=O)(=O)CS; O=[N+]([O-])C[N-]S(=O)(=O)CS; 325.5
- acetoxy: CC(=O)OCS(=O)(=O)NC[N+](=O)[O-]; CC(=O)OCS(=O)(=O)[N-]C[N+](=O)[O-]; 325.7
- aminomethyl: NCCS(=O)(=O)NC[N+](=O)[O-]; NCCS(=O)(=O)[N-]C[N+](=O)[O-]; 327.6
- phenyl: O=[N+]([O-])CNS(=O)(=O)Cc1ccccc1; O=[N+]([O-])C[N-]S(=O)(=O)Cc1ccccc1; 328.0
- H: CS(=O)(=O)NC[N+](=O)[O-]; CS(=O)(=O)[N-]C[N+](=O)[O-]; 329.5
- methoxy: COCS(=O)(=O)NC[N+](=O)[O-]; COCS(=O)(=O)[N-]C[N+](=O)[O-]; 329.5
- methyl: CCS(=O)(=O)NC[N+](=O)[O-]; CCS(=O)(=O)[N-]C[N+](=O)[O-]; 329.8

Proton affinity

substituent: molecule; product; proton affinity (kcal/mol)
- nitro: C=CC1CCN([N+](=O)[O-])C1; C=CC1CC[NH+]([N+](=O)[O-])C1; 197.8
- bromo: C=CC1CCN(Br)C1; C=CC1CC[NH+](Br)C1; 216.3
- mercapto: C=CC1CCN(S)C1; C=CC1CC[NH+](S)C1; 217.4
- methoxy: C=CC1CCN(OC)C1; C=CC1CC[NH+](OC)C1; 222.3
- vinyl: C=CC1CCN(C=C)C1; C=CC1CC[NH+](C=C)C1; 223.9
- hydroxymethyl: C=CC1CCN(CO)C1; C=CC1CC[NH+](CO)C1; 228.5
- dimethylamino: C=CC1CCN(N(C)C)C1; C=CC1CC[NH+](N(C)C)C1; 231.2
- cyclopropyl: C=CC1CCN(C2CC2)C1; C=CC1CC[NH+](C2CC2)C1; 231.9
- aminomethyl: C=CC1CCN(CN)C1; C=CC1CC[NH+](CN)C1; 233.6
- ethyl: C=CC1CCN(CC)C1; C=CC1CC[NH+](CC)C1; 234.1
- isopropyl: C=CC1CCN(C(C)C)C1; C=CC1CC[NH+](C(C)C)C1; 235.3
- benzyl: C=CC1CCN(Cc2ccccc2)C1; C=CC1CC[NH+](Cc2ccccc2)C1; 235.4